## Conformers (computed, isolated molecules, atoms numbered as in the SMILES, hydrogens last, ±0.4 kJ/mol)

### CN(C)[C@H]1CC[C@H]2[C@H](OC(=O)c3cncc(Br)c3)N[C@]2(CN)N1

| conformer | shape | energy above the lowest (kJ/mol) |
| --- | --- | --- |
| 1 | C1-N2-C4-C5 -67°; C7-C8-O9-C10 -173°; C8-O9-C10-O11 -1°; O9-C10-C12-C13 -2°; N19-C20-C21-N22 -64° | 0.00 |
| 2 | C1-N2-C4-C5 -66°; C7-C8-O9-C10 -170°; C8-O9-C10-O11 -1°; O9-C10-C12-C13 -179°; N19-C20-C21-N22 -71° | 6.32 |
| 3 | C1-N2-C4-C5 166°; C7-C8-O9-C10 77°; C8-O9-C10-O11 0°; O9-C10-C12-C13 2°; N19-C20-C21-N22 -62°; N2 on C4 axial; C8 on C7 equatorial; N19 on C20 equatorial; C21 on C20 axial | 7.28 |
| 4 | C1-N2-C4-C5 166°; C7-C8-O9-C10 -170°; C8-O9-C10-O11 -1°; O9-C10-C12-C13 178°; N19-C20-C21-N22 -70°; N2 on C4 axial; C8 on C7 equatorial; N19 on C20 equatorial; C21 on C20 axial | 11.36 |
| 5 | C1-N2-C4-C5 -66°; C7-C8-O9-C10 78°; C8-O9-C10-O11 -1°; O9-C10-C12-C13 -176°; N19-C20-C21-N22 49° | 12.66 |

### CN(C)[C@H]1CC[C@H]2[C@H](OC(=O)c3cncc(Br)c3)N[C@@]2(CN)N1

| conformer | shape | energy above the lowest (kJ/mol) |
| --- | --- | --- |
| 1 | C1-N2-C4-C5 162°; C7-C8-O9-C10 79°; C8-O9-C10-O11 -1°; O9-C10-C12-C13 1°; N19-C20-C21-N22 59° | 0.00 |
| 2 | C1-N2-C4-C5 162°; C7-C8-O9-C10 80°; C8-O9-C10-O11 -1°; O9-C10-C12-C13 -177°; N19-C20-C21-N22 67° | 7.44 |
| 3 | C1-N2-C4-C5 58°; C7-C8-O9-C10 79°; C8-O9-C10-O11 -1°; O9-C10-C12-C13 -180°; N19-C20-C21-N22 59° | 12.49 |
| 4 | C1-N2-C4-C5 56°; C7-C8-O9-C10 80°; C8-O9-C10-O11 -1°; O9-C10-C12-C13 1°; N19-C20-C21-N22 -179° | 12.51 |
| 5 | C1-N2-C4-C5 60°; C7-C8-O9-C10 74°; C8-O9-C10-O11 -2°; O9-C10-C12-C13 0°; N19-C20-C21-N22 -52° | 14.66 |

### O=C[C@H](/C=C/Oc1ccccc1)C1CCC1

| conformer | shape | energy above the lowest (kJ/mol) |
| --- | --- | --- |
| 1 | O1-C2-C3-C4 -128°; C2-C3-C4-C5 119°; C4-C5-O6-C7 147°; C5-O6-C7-C8 -26°; C2-C3-C13-C14 -65° | 0.00 |
| 2 | O1-C2-C3-C4 -130°; C2-C3-C4-C5 115°; C4-C5-O6-C7 -151°; C5-O6-C7-C8 27°; C2-C3-C13-C14 -67° | 0.10 |
| 3 | O1-C2-C3-C4 114°; C2-C3-C4-C5 -27°; C4-C5-O6-C7 148°; C5-O6-C7-C8 -26°; C2-C3-C13-C14 -67° | 2.41 |
| 4 | O1-C2-C3-C4 114°; C2-C3-C4-C5 117°; C4-C5-O6-C7 155°; C5-O6-C7-C8 -29°; C2-C3-C13-C14 -70° | 2.62 |
| 5 | O1-C2-C3-C4 10°; C2-C3-C4-C5 -37°; C4-C5-O6-C7 -149°; C5-O6-C7-C8 24°; C2-C3-C13-C14 71° | 5.37 |

### CC(=O)N[C@H]1CCC[C@H](C(C)C)N1

| conformer | shape | energy above the lowest (kJ/mol) |
| --- | --- | --- |
| 1 | C1-C2-N4-C5 180°; C2-N4-C5-C6 175°; C8-C9-C10-C11 -63°; N4 on C5 axial; C10 on C9 equatorial | 0.00 |
| 2 | C1-C2-N4-C5 -179°; C2-N4-C5-C6 82°; C8-C9-C10-C11 58°; N4 on C5 axial; C10 on C9 equatorial | 10.31 |
| 3 | C1-C2-N4-C5 178°; C2-N4-C5-C6 85°; C8-C9-C10-C11 -57°; N4 on C5 axial; C10 on C9 equatorial | 10.43 |
| 4 | C1-C2-N4-C5 -175°; C2-N4-C5-C6 92°; C8-C9-C10-C11 63°; N4 on C5 equatorial; C10 on C9 axial | 10.99 |
| 5 | C1-C2-N4-C5 170°; C2-N4-C5-C6 74°; C8-C9-C10-C11 175°; N4 on C5 axial; C10 on C9 equatorial | 14.26 |